Calculated bond lengths and angles of CS(=O)(=O)c1nnc(OC(=O)c2cc(OC(F)(F)F)cs2)s1 (isolated molecules, atoms numbered as in the SMILES, hydrogens last):

| bond | length (Å) |
| --- | --- |
| C1-S2 | 1.758 |
| S2=O3 | 1.431 |
| S2=O4 | 1.427 |
| S2-C5 | 1.775 |
| C5:N6 | 1.297 |
| N6:N7 | 1.366 |
| N7:C8 | 1.299 |
| C8-O9 | 1.353 |
| O9-C10 | 1.368 |
| C10=O11 | 1.201 |
| C10-C12 | 1.456 |
| C12:C13 | 1.371 |
| C13:C14 | 1.410 |
| C14-O15 | 1.378 |
| O15-C16 | 1.352 |
| C16-F17 | 1.332 |
| C16-F18 | 1.314 |
| C16-F19 | 1.332 |
| C14:C20 | 1.370 |
| C20:S21 | 1.704 |
| C8:S22 | 1.728 |
| S22:C5 | 1.720 |
| S21:C12 | 1.713 |
| C1-H23 | 1.086 |
| C1-H24 | 1.086 |
| C1-H25 | 1.088 |
| C13-H26 | 1.078 |
| C20-H27 | 1.075 |

| angle | value (degrees) |
| --- | --- |
| C1-S2-O3 | 110.1 |
| C1-S2-O4 | 108.9 |
| C1-S2-C5 | 102.1 |
| O3-S2-O4 | 120.5 |
| O3-S2-C5 | 105.4 |
| O4-S2-C5 | 108.3 |
| S2-C5-N6 | 122.5 |
| S2-C5-S22 | 121.3 |
| N6-C5-S22 | 116.2 |
| C5-N6-N7 | 112.0 |
| N6-N7-C8 | 111.0 |
| N7-C8-O9 | 117.3 |
| N7-C8-S22 | 116.4 |
| O9-C8-S22 | 126.2 |